Conformers, computed (gas phase, atoms numbered as in the SMILES, hydrogens last, from a machine-learned potential, ±0.004 eV):

COCCC#CCl:

{"conformer": "1", "shape": "C1-O2-C3-C4 180°; O2-C3-C4-C5 179°", "relative_energy_ev": 0.000}
{"conformer": "2", "shape": "C1-O2-C3-C4 -177°; O2-C3-C4-C5 67°", "relative_energy_ev": 0.035}
{"conformer": "3", "shape": "C1-O2-C3-C4 80°; O2-C3-C4-C5 178°", "relative_energy_ev": 0.053}
{"conformer": "4", "shape": "C1-O2-C3-C4 67°; O2-C3-C4-C5 56°", "relative_energy_ev": 0.078}
{"conformer": "5", "shape": "C1-O2-C3-C4 77°; O2-C3-C4-C5 -79°", "relative_energy_ev": 0.086}

COCCC#CN:

{"conformer": "1", "shape": "C1-O2-C3-C4 179°; O2-C3-C4-C5 -180°", "relative_energy_ev": 0.000}
{"conformer": "2", "shape": "C1-O2-C3-C4 76°; O2-C3-C4-C5 176°", "relative_energy_ev": 0.052}
{"conformer": "3", "shape": "C1-O2-C3-C4 -177°; O2-C3-C4-C5 67°", "relative_energy_ev": 0.058}
{"conformer": "4", "shape": "C1-O2-C3-C4 -66°; O2-C3-C4-C5 -55°", "relative_energy_ev": 0.082}
{"conformer": "5", "shape": "C1-O2-C3-C4 97°; O2-C3-C4-C5 -67°", "relative_energy_ev": 0.087}

COCCC#CP(C)C:

{"conformer": "1", "shape": "C1-O2-C3-C4 -180°; O2-C3-C4-C5 -180°", "relative_energy_ev": 0.000}
{"conformer": "2", "shape": "C1-O2-C3-C4 180°; O2-C3-C4-C5 -180°", "relative_energy_ev": 0.004}
{"conformer": "3", "shape": "C1-O2-C3-C4 -176°; O2-C3-C4-C5 68°", "relative_energy_ev": 0.038}
{"conformer": "4", "shape": "C1-O2-C3-C4 177°; O2-C3-C4-C5 -68°", "relative_energy_ev": 0.041}
{"conformer": "5", "shape": "C1-O2-C3-C4 176°; O2-C3-C4-C5 -68°", "relative_energy_ev": 0.047}

COCCC#CS(C)(=O)=O:

{"conformer": "1", "shape": "C1-O2-C3-C4 179°; O2-C3-C4-C5 -180°", "relative_energy_ev": 0.000}
{"conformer": "2", "shape": "C1-O2-C3-C4 -180°; O2-C3-C4-C5 -180°", "relative_energy_ev": 0.000}
{"conformer": "3", "shape": "C1-O2-C3-C4 -177°; O2-C3-C4-C5 65°", "relative_energy_ev": 0.004}
{"conformer": "4", "shape": "C1-O2-C3-C4 174°; O2-C3-C4-C5 -66°", "relative_energy_ev": 0.012}
{"conformer": "5", "shape": "C1-O2-C3-C4 -175°; O2-C3-C4-C5 67°", "relative_energy_ev": 0.027}

COCCC#Cc1ccco1:

{"conformer": "1", "shape": "C1-O2-C3-C4 179°; O2-C3-C4-C5 180°", "relative_energy_ev": 0.000}
{"conformer": "2", "shape": "C1-O2-C3-C4 176°; O2-C3-C4-C5 -67°", "relative_energy_ev": 0.029}
{"conformer": "3", "shape": "C1-O2-C3-C4 -79°; O2-C3-C4-C5 -178°", "relative_energy_ev": 0.049}
{"conformer": "4", "shape": "C1-O2-C3-C4 -67°; O2-C3-C4-C5 -57°", "relative_energy_ev": 0.074}
{"conformer": "5", "shape": "C1-O2-C3-C4 66°; O2-C3-C4-C5 55°", "relative_energy_ev": 0.075}

COc1ccc(C#CCC(=O)O)cc1:

{"conformer": "1", "shape": "C1-O2-C3-C4 -1°; C8-C9-C10-O11 0°; C9-C10-O12-H22 180°", "relative_energy_ev": 0.000}
{"conformer": "2", "shape": "C1-O2-C3-C4 0°; C8-C9-C10-O11 -1°; C9-C10-O12-H22 180°", "relative_energy_ev": 0.003}
{"conformer": "3", "shape": "C1-O2-C3-C4 -180°; C8-C9-C10-O11 -128°; C9-C10-O12-H22 179°", "relative_energy_ev": 0.018}
{"conformer": "4", "shape": "C1-O2-C3-C4 -179°; C8-C9-C10-O11 -115°; C9-C10-O12-H22 -179°", "relative_energy_ev": 0.022}
{"conformer": "5", "shape": "C1-O2-C3-C4 0°; C8-C9-C10-O11 121°; C9-C10-O12-H22 -180°", "relative_energy_ev": 0.022}